Isomers (calculated, gas phase, 298.15 K)

**C14H17NO2Si (±0.012 eV)**

isomer: ΔH relative to the lowest isomer listed (eV)
C[Si](C)(C)[C@H]1COC(=O)[C@@H]1c1ccc(C#N)cc1: 0.000
C[Si](C)(C)[C@H]1COC(=O)[C@H]1c1ccc(C#N)cc1: 0.070

**C7H8N2O (±0.02 eV)**

C=C(C)CC(O)(C#N)C#N: 0.000
C=CCCC(O)(C#N)C#N: 0.109

**C3H5NO2S (±0.007 eV)**

O=C1N[C@H](O)[C@@H]1S: 0.000
O=C1N[C@H](O)[C@H]1S: 0.070

**C6H9NOS (±0.008 eV)**

O=C(CC1CC1)/N=C/S: 0.000
O=C(CC1CC1)/N=C\S: 0.003

**C16H21F2N3OS (±0.014 eV)**

CC(=O)N[C@H]1CCCCCS[C@]1(C)C#Cc1c[nH]c(C(F)F)n1: 0.000
CC(=O)N[C@H]1CCCCCS[C@@]1(C)C#Cc1c[nH]c(C(F)F)n1: 0.029

**C3H5NO2 (±0.007 eV)**

CC(=O)/C=N/O: 0.000
CC(=O)/C=N\O: 0.175

**C9H9Cl (±0.009 eV)**

C#C/C=C/C=C/C=C/CCl: 0.000
C#C/C=C/C=C/C=C\CCl: 0.065
C#C/C=C/C=C\C=C\CCl: 0.066
C#C/C=C/C=C\C=C/CCl: 0.138

**C11H15NO (±0.01 eV)**

CN(C)C/C=C/c1cccc(O)c1: 0.000
CN(C)C/C=C\c1cccc(O)c1: 0.063